Calculated heats of reaction (isolated molecules, 298.15 K, ±0.05 eV)

reaction: type, reaction enthalpy (eV), Gibbs energy of reaction (eV)
- CS(=O)(=O)C(NC(=O)c1ccccc1)S(C)(=O)=O + O[N+](=O)[O-] = CS(=O)(=O)C(NC(=O)c1cccc([N+](=O)[O-])c1)S(C)(=O)=O + O: nitration of the aromatic ring with nitric acid, -1.215, -1.138
- CS(=O)(=O)C(NC(=O)c1ccccc1)S(C)(=O)=O + O[N+](=O)[O-] = CS(=O)(=O)C(NC(=O)c1ccccc1[N+](=O)[O-])S(C)(=O)=O + O: nitration of the aromatic ring with nitric acid, -1.119, -1.043